## Computed heats of reaction (gas phase, 298.15 K, ±0.5 kcal/mol)

reaction,type,heat of reaction (kcal/mol),ΔG (kcal/mol)
O=C1OCC1CCl → C=C1COC1=O + Cl,loss of hydrogen chloride,15.8,5.5
O=C1OCC1CCl + C → CC1COC1=O + CCl,exchange of groups with methane,2.9,1.7
O=C1OCC1CCl + ClCl → O=C1OCC1C(Cl)Cl + Cl,chlorination of a saturated carbon,-25.9,-25.1
O=C1OCC1CCl + ClCl → O=C1OC(Cl)C1CCl + Cl,chlorination of a saturated carbon,-29.3,-28.6